Relaxed molecules: calculated positions (pm); atoms in the order of the SMILES, hydrogens last

N#CCCOC(=O)CC1CCC1

N1: at (104.0, 247.3, 373.1)
C2: at (16.2, 260.7, 299.2)
C3: at (-94.0, 278.5, 204.8)
C4: at (-44.5, 312.2, 64.9)
O5: at (42.0, 210.5, 14.1)
C6: at (-19.9, 99.5, -31.8)
O7: at (-139.6, 86.0, -31.3)
C8: at (80.1, -1.0, -81.4)
C9: at (16.0, -130.1, -126.2)
C10: at (-46.6, -223.6, -20.6)
C11: at (7.2, -343.3, -101.9)
C12: at (108.4, -246.8, -167.4)
H13: at (-157.8, 359.3, 240.7)
H14: at (-153.7, 187.5, 201.9)
H15: at (-129.9, 324.4, -1.2)
H16: at (15.6, 402.6, 65.7)
H17: at (151.7, -18.9, -0.9)
H18: at (136.7, 45.9, -162.3)
H19: at (-57.0, -110.3, -204.9)
H20: at (-153.6, -216.0, -3.4)
H21: at (5.9, -214.3, 74.6)
H22: at (46.4, -428.8, -47.4)
H23: at (-66.4, -378.0, -174.3)
H24: at (131.3, -259.4, -273.0)
H25: at (201.5, -243.8, -110.8)

Bonds of each atom but hydrogen, with their lengths:
N1: C2 115.5
C2: N1 115.5, C3 146.2
C3: C2 146.2, C4 152.2, H13 109.0, H14 108.9
C4: C3 152.2, O5 142.8, H15 108.7, H16 108.6
O5: C4 142.8, C6 135.1
C6: O5 135.1, O7 120.5, C8 150.2
O7: C6 120.5
C8: C6 150.2, C9 150.9, H17 109.2, H18 109.3
C9: C8 150.9, C10 154.3, C12 154.4, H19 109.2
C10: C9 154.3, C11 154.4, H20 108.6, H21 109.1
C11: C10 154.4, C12 154.4, H22 108.7, H23 108.9
C12: C9 154.4, C11 154.4, H24 108.8, H25 109.0

Double bond: C6=O7
Triple bond: N1#C2

Angles: N1–C2–C3 179°, C2–C3–C4 112°, C3–C4–O5 111°, C4–O5–C6 115°, O5–C6–O7 123°, O5–C6–C8 111°, O7–C6–C8 126°, C6–C8–C9 113°, C8–C9–C10 119°, C8–C9–C12 118°, C10–C9–C12 88°, C9–C10–C11 88°, C10–C11–C12 88°, C9–C12–C11 88°

O=C[C@@H](/C=C/c1ccccc1)[C@H]1CO1

O1: at (111.5, -423.7, -26.5)
C2: at (71.8, -319.3, -71.4)
C3: at (143.8, -185.9, -56.3)
C4: at (47.5, -83.8, -3.4)
C5: at (-13.2, 7.3, -80.2)
C6: at (-111.4, 106.6, -35.1)
C7: at (-129.5, 138.6, 99.9)
C8: at (-224.3, 232.3, 138.1)
C9: at (-302.8, 296.2, 42.4)
C10: at (-285.1, 266.1, -92.0)
C11: at (-189.8, 172.4, -130.2)
C12: at (267.9, -201.4, 27.8)
C13: at (329.0, -87.4, 95.7)
O14: at (252.0, -183.7, 168.5)
H15: at (-22.5, -313.9, -128.8)
H16: at (173.1, -157.1, -158.0)
H17: at (25.7, -90.7, 102.5)
H18: at (9.7, 9.4, -186.4)
H19: at (-68.1, 91.2, 175.3)
H20: at (-236.6, 256.3, 242.8)
H21: at (-376.3, 369.4, 72.6)
H22: at (-344.9, 315.6, -167.1)
H23: at (-176.1, 149.3, -235.1)
H24: at (330.6, -285.7, 1.5)
H25: at (282.8, 10.2, 86.7)
H26: at (435.0, -88.8, 116.8)

Bonds of each atom but hydrogen, with their lengths:
O1: C2 120.4
C2: O1 120.4, C3 152.3, H15 110.5
C3: C2 152.3, C4 150.0, C12 150.7, H16 109.7
C4: C3 150.0, C5 133.7, H17 108.3
C5: C4 133.7, C6 146.8, H18 108.7
C6: C5 146.8, C7 139.9, C11 139.7
C7: C6 139.9, C8 138.7, H19 108.2
C8: C7 138.7, C9 139.3, H20 108.1
C9: C8 139.3, C10 138.9, H21 108.0
C10: C9 138.9, C11 139.0, H22 108.0
C11: C6 139.7, C10 139.0, H23 108.3
C12: C3 150.7, C13 146.1, O14 142.7, H24 108.3
C13: C12 146.1, O14 143.2, H25 108.4, H26 108.1
O14: C12 142.7, C13 143.2

Double bonds: O1=C2, C4=C5
Aromatic bonds: C6:C7, C6:C11, C7:C8, C8:C9, C9:C10, C10:C11

Angles: O1–C2–C3 125°, C2–C3–C4 109°, C2–C3–C12 111°, C4–C3–C12 114°, C3–C4–C5 124°, C4–C5–C6 126°, C5–C6–C7 123°, C5–C6–C11 119°, C7–C6–C11 118°, C6–C7–C8 121°, C7–C8–C9 120°, C8–C9–C10 120°, C9–C10–C11 120°, C6–C11–C10 121°, C3–C12–C13 122°, C3–C12–O14 116°, C13–C12–O14 59°, C12–C13–O14 59°, C12–O14–C13 61°